Calculated tautomers (isolated molecules, 298.15 K, ±1.4 kJ/mol)

tautomer A     tautomer B     ΔH (A to B) (kJ/mol)  ΔG (A to B) (kJ/mol)
C=C(O)ONC=S    CC(=O)ON=CS    -123                  -120
CC(=O)ONC=S    CC(=O)ON=CS    -15                   -12
C=C(O)ON=CS    CC(=O)ON=CS    -94                   -94
CC=NOC(O)=CCl  CC=NOC(=O)CCl  -79                   -79